Effects of one substituent, computed (gas phase, 298.15 K, ±0.02 eV):

Bond dissociation enthalpy:

| substituent | molecule | product | bond dissociation enthalpy (eV) |
| --- | --- | --- | --- |
| dimethylphosphino | Cc1ccc(COCP(C)C)cc1 | Cc1ccc(C[O])cc1 + [CH2]P(C)C | 3.457 |
| cyclopropyl | Cc1ccc(COCC2CC2)cc1 | Cc1ccc(C[O])cc1 + [CH2]C1CC1 | 3.620 |
| H | COCc1ccc(C)cc1 | [CH3] + Cc1ccc(C[O])cc1 | 3.630 |
| trifluoromethyl | Cc1ccc(COCC(F)(F)F)cc1 | Cc1ccc(C[O])cc1 + [CH2]C(F)(F)F | 3.717 |
| benzyl | Cc1ccc(COCCc2ccccc2)cc1 | Cc1ccc(C[O])cc1 + [CH2]Cc1ccccc1 | 3.826 |
| trifluoromethoxy | Cc1ccc(COCOC(F)(F)F)cc1 | Cc1ccc(C[O])cc1 + [CH2]OC(F)(F)F | 3.962 |

Proton affinity:

| substituent | molecule | product | proton affinity (eV) |
| --- | --- | --- | --- |
| acetoxy | CC(=O)Oc1c[nH]c(C)n1 | CC(=O)Oc1c[nH]c(C)[nH+]1 | 9.973 |
| methoxycarbonyl | COC(=O)c1c[nH]c(C)n1 | COC(=O)c1c[nH]c(C)[nH+]1 | 9.991 |
| vinyl | C=Cc1c[nH]c(C)n1 | C=Cc1c[nH]c(C)[nH+]1 | 10.049 |
| methoxy | COc1c[nH]c(C)n1 | COc1c[nH]c(C)[nH+]1 | 10.064 |
| phenyl | Cc1nc(-c2ccccc2)c[nH]1 | Cc1[nH]cc(-c2ccccc2)[nH+]1 | 10.100 |
| tert-butyl | Cc1nc(C(C)(C)C)c[nH]1 | Cc1[nH]cc(C(C)(C)C)[nH+]1 | 10.222 |
| cyclopropyl | Cc1nc(C2CC2)c[nH]1 | Cc1[nH]cc(C2CC2)[nH+]1 | 10.245 |
| aminomethyl | Cc1nc(CN)c[nH]1 | Cc1[nH]cc(CN)[nH+]1 | 10.308 |